Calculated conformers of O=C(O)C(=O)COc1ccccn1 (isolated molecules, atoms numbered as in the SMILES, hydrogens last, ±0.1 kcal/mol)

{"conformer": "1", "shape": "O1-C2-O3-H14 179°; O1-C2-C4-O5 -176°; C2-C4-C6-O7 171°; C4-C6-O7-C8 -70°; C6-O7-C8-C9 -179°; hydrogen bond O3-H···O5 2.04 Å", "delta_e_kcal_per_mol": 0.00}
{"conformer": "2", "shape": "O1-C2-O3-H14 -175°; O1-C2-C4-O5 165°; C2-C4-C6-O7 -33°; C4-C6-O7-C8 -51°; C6-O7-C8-C9 -174°; hydrogen bond O3-H···O5 2.01 Å", "delta_e_kcal_per_mol": 1.48}
{"conformer": "3", "shape": "O1-C2-O3-H14 180°; O1-C2-C4-O5 -180°; C2-C4-C6-O7 180°; C4-C6-O7-C8 -180°; C6-O7-C8-C9 180°; hydrogen bond O3-H···O5 2.03 Å", "delta_e_kcal_per_mol": 1.98}
{"conformer": "4", "shape": "O1-C2-O3-H14 0°; O1-C2-C4-O5 170°; C2-C4-C6-O7 -174°; C4-C6-O7-C8 71°; C6-O7-C8-C9 -179°", "delta_e_kcal_per_mol": 2.62}
{"conformer": "5", "shape": "O1-C2-O3-H14 0°; O1-C2-C4-O5 -138°; C2-C4-C6-O7 29°; C4-C6-O7-C8 55°; C6-O7-C8-C9 173°", "delta_e_kcal_per_mol": 3.50}